**Reaction enthalpies from bond strengths (calculated, gas phase, 298.15 K, bond dissociation enthalpies in kJ/mol, ±2 kJ/mol)**

CC(=O)OCCCCS + Cl (hydrogen chloride) → CC(=O)OCCCCl + CS (methanethiol); broken C-C in CC(=O)OCCCCS 351, Cl-H in Cl (hydrogen chloride) 431; formed C-Cl in CC(=O)OCCCCl 357, C-H in CS (methanethiol) 397; ΔH 782 - 754 = 28 kJ/mol

CC(=O)N(C)CBr + Br (hydrogen bromide) → CN(CBr)C(=O)CBr + [H][H] (hydrogen); broken C-H in CC(=O)N(C)CBr 415, Br-H in Br (hydrogen bromide) 365; formed C-Br in CN(CBr)C(=O)CBr 267, H-H in [H][H] (hydrogen) 435; ΔH 780 - 702 = 78 kJ/mol

O=[N+]([O-])CC1CCCC1 + C (methane) → CCC1CCCC1 (ethylcyclopentane) + O=[NH+][O-]; broken C-N in O=[N+]([O-])CC1CCCC1 261, C-H in C (methane) 438; formed C-C in CCC1CCCC1 (ethylcyclopentane) 373, N-H in O=[NH+][O-] 294; ΔH 699 - 667 = 32 kJ/mol

COC(=O)CCC(C)S + [H][H] (hydrogen) → COC(C)=O (methyl acetate) + CC(C)S; broken C-C in COC(=O)CCC(C)S 360, H-H in [H][H] (hydrogen) 435; formed C-H in COC(C)=O (methyl acetate) 412, C-H in CC(C)S 421; ΔH 795 - 833 = -38 kJ/mol